# Bond strengths of CC(C)(C)CNS(=O)(=O)c1cccc(C(=O)O)c1, calculated (isolated molecules, 298.15 K, ±0.7 kcal/mol)

{"bond": "C-C", "radicals_formed": "[CH3] (methyl radical) + C[C](C)CNS(=O)(=O)c1cccc(C(=O)O)c1", "bond_dissociation_enthalpy_kcal_per_mol": 88.1}
{"bond": "C-C", "radicals_formed": "C[C](C)C (tert-butyl radical) + [CH2]NS(=O)(=O)c1cccc(C(=O)O)c1", "bond_dissociation_enthalpy_kcal_per_mol": 83.6}
{"bond": "C-N", "radicals_formed": "[CH2]C(C)(C)C + [NH]S(=O)(=O)c1cccc(C(=O)O)c1", "bond_dissociation_enthalpy_kcal_per_mol": 91.5}
{"bond": "N-S", "radicals_formed": "CC(C)(C)C[NH] + O=C(O)c1cccc([S](=O)=O)c1", "bond_dissociation_enthalpy_kcal_per_mol": 74.9}
{"bond": "C-S", "radicals_formed": "CC(C)(C)CN[S](=O)=O + O=C(O)c1c[c]ccc1", "bond_dissociation_enthalpy_kcal_per_mol": 84.7}
{"bond": "C-C", "radicals_formed": "CC(C)(C)CNS(=O)(=O)c1c[c]ccc1 + O=[C]O", "bond_dissociation_enthalpy_kcal_per_mol": 106.5}
{"bond": "C-O", "radicals_formed": "CC(C)(C)CNS(=O)(=O)c1cccc([C]=O)c1 + [OH] (hydroxyl radical)", "bond_dissociation_enthalpy_kcal_per_mol": 110.1}
{"bond": "C-H", "radicals_formed": "[CH2]C(C)(C)CNS(=O)(=O)c1cccc(C(=O)O)c1 + [H] (hydrogen atom)", "bond_dissociation_enthalpy_kcal_per_mol": 101.8}
{"bond": "C-H", "radicals_formed": "CC(C)(C)[CH]NS(=O)(=O)c1cccc(C(=O)O)c1 + [H] (hydrogen atom)", "bond_dissociation_enthalpy_kcal_per_mol": 95.5}
{"bond": "N-H", "radicals_formed": "CC(C)(C)C[N]S(=O)(=O)c1cccc(C(=O)O)c1 + [H] (hydrogen atom)", "bond_dissociation_enthalpy_kcal_per_mol": 100.7}
{"bond": "C-H", "radicals_formed": "CC(C)(C)CNS(=O)(=O)c1[c]ccc(C(=O)O)c1 + [H] (hydrogen atom)", "bond_dissociation_enthalpy_kcal_per_mol": 114.4}
{"bond": "C-H", "radicals_formed": "CC(C)(C)CNS(=O)(=O)c1c[c]cc(C(=O)O)c1 + [H] (hydrogen atom)", "bond_dissociation_enthalpy_kcal_per_mol": 113.5}
{"bond": "C-H", "radicals_formed": "CC(C)(C)CNS(=O)(=O)c1cc[c]c(C(=O)O)c1 + [H] (hydrogen atom)", "bond_dissociation_enthalpy_kcal_per_mol": 114.4}
{"bond": "O-H", "radicals_formed": "CC(C)(C)CNS(=O)(=O)c1cccc(C([O])=O)c1 + [H] (hydrogen atom)", "bond_dissociation_enthalpy_kcal_per_mol": 110.3}
{"bond": "C-H", "radicals_formed": "CC(C)(C)CNS(=O)(=O)c1[c]c(C(=O)O)ccc1 + [H] (hydrogen atom)", "bond_dissociation_enthalpy_kcal_per_mol": 115.1}